**Reaction energies (computed, gas phase, 298.15 K, ±0.5 kcal/mol)**

reaction: heat of reaction (kcal/mol)
NNC1(O)OC1Cl + water, O = NNC1(O)OC1O + hydrogen chloride, Cl: -2.1
NNC1(O)OC1Cl + chlorine, ClCl = NNC1(O)OC1(Cl)Cl + hydrogen chloride, Cl: -26.1
NNC1(O)OC1Cl + water, O = NNC(O)(O)C(O)Cl: -27.1